Computed conformers (isolated molecules, atoms numbered as in the SMILES, hydrogens last, machine-learned potential, ±0.004 eV):

CCc1ccc2cccc(C(=O)O)c2c1

conformer	shape	relative energy (eV)
1	C1-C2-C3-C4 -80°; C9-C10-C11-O12 173°; C10-C11-O13-H26 179°	0.000
2	C1-C2-C3-C4 -74°; C9-C10-C11-O12 -25°; C10-C11-O13-H26 -178°	0.064

CCc1ccc2cccc(C(=O)OC)c2c1

conformer	shape	relative energy (eV)
1	C1-C2-C3-C4 -77°; C9-C10-C11-O12 159°; C10-C11-O13-C14 178°	0.000
2	C1-C2-C3-C4 75°; C9-C10-C11-O12 161°; C10-C11-O13-C14 178°	0.001
3	C1-C2-C3-C4 -180°; C9-C10-C11-O12 158°; C10-C11-O13-C14 178°	0.016
4	C1-C2-C3-C4 71°; C9-C10-C11-O12 -27°; C10-C11-O13-C14 -178°	0.056

CCc1ccc2cccc(C(C)C)c2c1

conformer	shape	relative energy (eV)
1	C1-C2-C3-C4 74°; C9-C10-C11-C12 23°	0.000
2	C1-C2-C3-C4 -75°; C9-C10-C11-C12 23°	0.001
3	C1-C2-C3-C4 -81°; C9-C10-C11-C12 102°	0.001
4	C1-C2-C3-C4 -180°; C9-C10-C11-C12 23°	0.018

CCc1ccc2cccc(CC)c2c1

conformer	shape	relative energy (eV)
1	C1-C2-C3-C4 76°; C9-C10-C11-C12 -102°	0.000
2	C1-C2-C3-C4 -73°; C9-C10-C11-C12 -100°	0.000
3	C1-C2-C3-C4 -74°; C9-C10-C11-C12 0°	0.021

CCc1ccc2cccc(N(C)C)c2c1

conformer	shape	relative energy (eV)
1	C1-C2-C3-C4 -80°; C9-C10-N11-C12 108°	0.000
2	C1-C2-C3-C4 70°; C9-C10-N11-C12 -20°	0.001

CCc1ccc2cccc(O)c2c1

conformer	shape	relative energy (eV)
1	C1-C2-C3-C4 74°; C9-C10-O11-H24 0°	0.000
2	C1-C2-C3-C4 73°; C9-C10-O11-H24 179°	0.051